# Electron affinities of radicals, calculated (gas phase, 298.15 K, from a machine-learned potential, ±0.4 kcal/mol)

| radical | anion | electron affinity (kcal/mol) |
| --- | --- | --- |
| C[N]C1CC(N)C1 | C[N-]C1CC(N)C1 | 21.9 |
| CNC1CC([NH])C1 | CNC1CC([NH-])C1 | 24.1 |